Relaxed molecules, calculated positions (Å). Atoms in the order of the SMILES, hydrogens last

Positions:
C1 1.05 -2.21 0.41
C2 0.81 -1.57 -0.73
C3 -0.32 -0.59 -0.91
C4 -1.26 -1.06 -1.99
F5 -2.39 -0.26 -2.02
O6 0.17 0.68 -1.32
C7 0.85 1.39 -0.29
C8 -0.06 1.80 0.82
C9 0.14 1.42 2.08
S10 -0.83 1.83 3.48
H11 1.87 -2.91 0.50
H12 0.44 -2.05 1.28
H13 1.45 -1.72 -1.60
H14 -0.88 -0.50 0.03
H15 -0.78 -1.00 -2.97
H16 -1.58 -2.08 -1.79
H17 1.68 0.79 0.10
H18 1.27 2.26 -0.80
H19 -0.92 2.41 0.55
H20 0.99 0.80 2.34
H21 -1.73 2.57 2.84

Bonds of each atom but hydrogen, with their lengths:
C1: C2 1.33, H11 1.08, H12 1.07
C2: C1 1.33, C3 1.51, H13 1.09
C3: C2 1.51, C4 1.51, O6 1.42, H14 1.10
C4: C3 1.51, F5 1.38, H15 1.09, H16 1.09
F5: C4 1.38
O6: C3 1.42, C7 1.42
C7: O6 1.42, C8 1.49, H17 1.10, H18 1.09
C8: C7 1.49, C9 1.33, H19 1.09
C9: C8 1.33, S10 1.75, H20 1.08
S10: C9 1.75, H21 1.33

Double bonds: C1=C2, C8=C9

SMILES: C=C[C@H](CF)OC/C=C/S

---

Positions:
F1 2.67 -1.67 -0.14
C2 2.25 -2.26 -1.27
F3 2.41 -1.35 -2.25
F4 3.09 -3.26 -1.52
C5 0.84 -2.75 -1.17
C6 -0.21 -1.96 -0.96
C7 -0.18 -0.50 -0.77
C8 -1.32 0.32 -1.33
C9 -1.24 0.11 0.14
C10 -0.86 1.23 1.01
C11 -0.80 2.57 0.84
C12 -0.31 3.12 2.07
C13 -0.11 2.06 2.89
O14 -0.43 0.90 2.27
H15 0.72 -3.82 -1.29
H16 -1.19 -2.42 -0.92
H17 0.78 -0.02 -0.75
H18 -2.10 -0.21 -1.87
H19 -1.07 1.29 -1.72
H20 -1.93 -0.60 0.58
H21 -1.09 3.11 -0.05
H22 -0.13 4.15 2.31
H23 0.24 1.97 3.90

Bonds of each atom but hydrogen, with their lengths:
F1: C2 1.34
C2: F1 1.34, F3 1.35, F4 1.33, C5 1.50
F3: C2 1.35
F4: C2 1.33
C5: C2 1.50, C6 1.33, H15 1.08
C6: C5 1.33, C7 1.47, H16 1.08
C7: C6 1.47, C8 1.51, C9 1.52, H17 1.07
C8: C7 1.51, C9 1.49, H18 1.09, H19 1.07
C9: C7 1.52, C8 1.49, C10 1.47, H20 1.08
C10: C9 1.47, C11 1.35, O14 1.37
C11: C10 1.35, C12 1.43, H21 1.08
C12: C11 1.43, C13 1.35, H22 1.07
C13: C12 1.35, O14 1.35, H23 1.07
O14: C10 1.37, C13 1.35

Double bond: C5=C6
Aromatic bonds: C10:C11, C10:O14, C11:C12, C12:C13, C13:O14

SMILES: FC(F)(F)/C=C\[C@H]1C[C@@H]1c1ccco1

---

Positions:
C1 -2.25 4.48 -1.35
C2 -1.62 3.68 -0.29
C3 -1.11 3.02 0.57
C4 -0.48 2.22 1.63
C5 -0.05 0.90 1.17
C6 0.30 -0.19 0.79
C7 0.72 -1.48 0.34
C8 0.51 -1.87 -0.99
C9 0.91 -3.12 -1.43
C10 1.53 -3.99 -0.55
Cl11 2.03 -5.55 -1.10
C12 1.74 -3.63 0.78
C13 1.33 -2.38 1.22
H14 -3.08 5.05 -0.95
H15 -1.53 5.17 -1.78
H16 -2.63 3.83 -2.14
H17 -1.19 2.10 2.46
H18 0.38 2.76 2.04
H19 0.04 -1.18 -1.67
H20 0.76 -3.41 -2.46
H21 2.21 -4.33 1.46
H22 1.49 -2.09 2.25

Bonds of each atom but hydrogen, with their lengths:
C1: C2 1.47, H14 1.08, H15 1.09, H16 1.09
C2: C1 1.47, C3 1.20
C3: C2 1.20, C4 1.47
C4: C3 1.47, C5 1.46, H17 1.10, H18 1.10
C5: C4 1.46, C6 1.21
C6: C5 1.21, C7 1.43
C7: C6 1.43, C8 1.40, C13 1.40
C8: C7 1.40, C9 1.38, H19 1.08
C9: C8 1.38, C10 1.38, H20 1.08
C10: C9 1.38, Cl11 1.73, C12 1.39
Cl11: C10 1.73
C12: C10 1.39, C13 1.39, H21 1.08
C13: C7 1.40, C12 1.39, H22 1.08

Triple bonds: C2#C3, C5#C6
Aromatic bonds: C7:C8, C7:C13, C8:C9, C9:C10, C10:C12, C12:C13

SMILES: CC#CCC#Cc1ccc(Cl)cc1

---

Positions:
C1 0.57 3.67 0.96
C2 1.19 2.54 0.61
C3 0.53 1.33 0.16
C4 1.07 0.09 -0.13
C5 -0.04 -0.69 -0.50
S6 -0.02 -2.36 -1.03
C7 -1.21 -3.12 0.02
O8 -0.51 -2.44 -2.38
O9 1.28 -2.86 -0.71
N10 -1.19 -0.01 -0.44
N11 -0.81 1.20 -0.03
H12 1.13 4.54 1.27
H13 -0.51 3.77 0.95
H14 2.27 2.49 0.64
H15 2.09 -0.22 -0.09
H16 -2.17 -2.63 -0.13
H17 -1.26 -4.16 -0.29
H18 -0.88 -3.04 1.05
H19 -1.51 1.91 0.08

Bonds of each atom but hydrogen, with their lengths:
C1: C2 1.34, H12 1.08, H13 1.08
C2: C1 1.34, C3 1.45, H14 1.08
C3: C2 1.45, C4 1.38, N11 1.36
C4: C3 1.38, C5 1.41, H15 1.07
C5: C4 1.41, S6 1.75, N10 1.34
S6: C5 1.75, C7 1.76, O8 1.44, O9 1.43
C7: S6 1.76, H16 1.09, H17 1.09, H18 1.08
O8: S6 1.44
O9: S6 1.43
N10: C5 1.34, N11 1.33
N11: C3 1.36, N10 1.33, H19 1.00

Double bonds: C1=C2, S6=O8, S6=O9
Aromatic bonds: C3:C4, C3:N11, C4:C5, C5:N10, N10:N11

SMILES: C=Cc1cc(S(C)(=O)=O)n[nH]1

---

Positions:
O1 -0.53 2.75 -2.59
C2 -0.85 2.30 -1.53
O3 -1.75 2.89 -0.74
C4 -0.24 1.01 -0.99
C5 -0.26 -0.09 -2.05
C6 0.91 0.00 -3.00
F7 2.09 -0.20 -2.28
O8 -0.99 0.64 0.16
C9 -0.39 -0.16 1.10
C10 0.89 -0.70 0.97
C11 1.39 -1.49 2.00
C12 0.65 -1.75 3.14
C13 -0.63 -1.22 3.25
C14 -1.15 -0.42 2.24
H15 -1.86 2.33 0.04
H16 0.78 1.25 -0.71
H17 -1.19 -0.04 -2.62
H18 -0.23 -1.06 -1.54
H19 0.97 0.97 -3.47
H20 0.86 -0.78 -3.75
H21 1.49 -0.53 0.09
H22 2.39 -1.91 1.90
H23 1.05 -2.37 3.93
H24 -1.23 -1.41 4.13
H25 -2.14 0.00 2.31

Bonds of each atom but hydrogen, with their lengths:
O1: C2 1.20
C2: O1 1.20, O3 1.33, C4 1.53
O3: C2 1.33, H15 0.97
C4: C2 1.53, C5 1.53, O8 1.42, H16 1.08
C5: C4 1.53, C6 1.51, H17 1.09, H18 1.10
C6: C5 1.51, F7 1.40, H19 1.08, H20 1.08
F7: C6 1.40
O8: C4 1.42, C9 1.37
C9: O8 1.37, C10 1.40, C14 1.39
C10: C9 1.40, C11 1.39, H21 1.08
C11: C10 1.39, C12 1.38, H22 1.09
C12: C11 1.38, C13 1.39, H23 1.08
C13: C12 1.39, C14 1.39, H24 1.08
C14: C9 1.39, C13 1.39, H25 1.08

Double bond: O1=C2
Aromatic bonds: C9:C10, C9:C14, C10:C11, C11:C12, C12:C13, C13:C14

SMILES: O=C(O)[C@H](CCF)Oc1ccccc1

---

Positions:
C1 -0.66 1.79 -0.04
C2 -0.11 0.63 0.77
C3 0.32 -0.57 -0.07
N4 0.80 -1.60 0.82
N5 -0.71 -1.19 -0.87
O6 1.30 -0.07 -0.97
H7 -0.93 2.62 0.61
H8 -1.55 1.51 -0.59
H9 0.08 2.15 -0.75
H10 0.76 0.97 1.34
H11 -0.85 0.28 1.49
H12 1.60 -1.25 1.34
H13 1.10 -2.40 0.27
H14 -1.17 -0.50 -1.44
H15 -1.40 -1.61 -0.26
H16 1.42 -0.76 -1.64

Bonds of each atom but hydrogen, with their lengths:
C1: C2 1.52, H7 1.09, H8 1.08, H9 1.09
C2: C1 1.52, C3 1.53, H10 1.09, H11 1.09
C3: C2 1.53, N4 1.44, N5 1.44, O6 1.42
N4: C3 1.44, H12 1.02, H13 1.02
N5: C3 1.44, H14 1.01, H15 1.01
O6: C3 1.42, H16 0.97

SMILES: CCC(N)(N)O